Calculated reaction enthalpies from bond strengths (gas phase, 298.15 K, bond dissociation enthalpies in kJ/mol, ±1.8 kJ/mol)

CCN=C=O + N -> CN + CN=C=O
Broken: C-C in CCN=C=O 352.1, N-H in N 448.6
Formed: C-N in CN 352.4, C-H in CN=C=O 394.7
ΔH = 800.7 - 747.1 = 53.6 kJ/mol